Effects of one substituent, computed (isolated molecules, 298.15 K, ±3 kJ/mol)

Bond dissociation enthalpy

substituent	molecule	product	bond dissociation enthalpy (kJ/mol)
dimethylamino	COP(C)(=O)OCN(C)C	[CH2]OP(C)(=O)OCN(C)C + [H]	412.5
allyl	C=CCCOP(C)(=O)OC	[CH2]OP(C)(=O)OCCC=C + [H]	414.5
methylsulfonyl	COP(C)(=O)OCS(C)(=O)=O	[CH2]OP(C)(=O)OCS(C)(=O)=O + [H]	418.3
phenyl	COP(C)(=O)OCc1ccccc1	[CH2]OP(C)(=O)OCc1ccccc1 + [H]	419.1
2-hydroxyethyl	COP(C)(=O)OCCCO	[CH2]OP(C)(=O)OCCCO + [H]	420.0

substituent	molecule	product	bond dissociation enthalpy (kJ/mol)
mercapto	O=C(NC(S)C(F)(F)F)c1ccccc1	[NH]C(=O)c1ccccc1 + FC(F)(F)[CH]S	364.4
formyl	O=CC(NC(=O)c1ccccc1)C(F)(F)F	O=C[CH]C(F)(F)F + [NH]C(=O)c1ccccc1	376.3
methoxy	COC(NC(=O)c1ccccc1)C(F)(F)F	CO[CH]C(F)(F)F + [NH]C(=O)c1ccccc1	393.1
carbamoyl	NC(=O)C(NC(=O)c1ccccc1)C(F)(F)F	NC(=O)[CH]C(F)(F)F + [NH]C(=O)c1ccccc1	393.7
trifluoromethyl	O=C(NC(C(F)(F)F)C(F)(F)F)c1ccccc1	[NH]C(=O)c1ccccc1 + FC(F)(F)[CH]C(F)(F)F	404.7

Proton affinity

substituent	molecule	product	proton affinity (kJ/mol)
H	CC(N)(O)c1ccc(C#N)cc1	CC([NH3+])(O)c1ccc(C#N)cc1	884.1
cyclopropyl	N#Cc1ccc(C(N)(O)CC2CC2)cc1	N#Cc1ccc(C([NH3+])(O)CC2CC2)cc1	902.0
tert-butyl	CC(C)(C)CC(N)(O)c1ccc(C#N)cc1	CC(C)(C)CC([NH3+])(O)c1ccc(C#N)cc1	904.9
carbamoyl	N#Cc1ccc(C(N)(O)CC(N)=O)cc1	N#Cc1ccc(C([NH3+])(O)CC(N)=O)cc1	919.7
methoxymethyl	COCCC(N)(O)c1ccc(C#N)cc1	COCCC([NH3+])(O)c1ccc(C#N)cc1	920.2